A relaxed molecule, calculated positions (Å). Atoms in the order of the SMILES, hydrogens last

O=C1CCC[C@@H]1CO:

| atom | x (Å) | y (Å) | z (Å) |
| --- | --- | --- | --- |
| O1 | 0.038 | -1.924 | -1.176 |
| C2 | 0.100 | -1.104 | -0.286 |
| C3 | -0.120 | -1.384 | 1.189 |
| C4 | 0.245 | -0.071 | 1.881 |
| C5 | -0.106 | 0.998 | 0.837 |
| C6 | 0.355 | 0.384 | -0.484 |
| C7 | -0.310 | 0.909 | -1.746 |
| O8 | 0.237 | 0.333 | -2.912 |
| H9 | 0.440 | -2.260 | 1.509 |
| H10 | -1.182 | -1.612 | 1.312 |
| H11 | -0.274 | 0.072 | 2.825 |
| H12 | 1.317 | -0.043 | 2.083 |
| H13 | -1.188 | 1.148 | 0.812 |
| H14 | 0.360 | 1.960 | 1.041 |
| H15 | 1.440 | 0.502 | -0.589 |
| H16 | -0.159 | 1.985 | -1.826 |
| H17 | -1.390 | 0.728 | -1.684 |
| H18 | 0.197 | -0.622 | -2.785 |

Bonds of each atom but hydrogen, with their lengths:
O1: C2 1.212
C2: O1 1.212, C3 1.517, C6 1.523
C3: C2 1.517, C4 1.528, H9 1.088, H10 1.093
C4: C3 1.528, C5 1.535, H11 1.087, H12 1.091
C5: C4 1.535, C6 1.528, H13 1.093, H14 1.088
C6: C2 1.523, C5 1.528, C7 1.520, H15 1.096
C7: C6 1.520, O8 1.411, H16 1.089, H17 1.097
O8: C7 1.411, H18 0.964

Double bond: O1=C2